# Electron affinities of radicals, computed (isolated molecules, 298.15 K, machine-learned potential, ±0.4 kcal/mol)

radical: anion; electron affinity (kcal/mol)
- [NH]C1CC1Cl: [NH-]C1CC1Cl; 28.3
- NC(=O)[C]1CC1: NC(=O)[C-]1CC1; 34.3
- NC1C[C]1C(=O)O: NC1C[C-]1C(=O)O; 44.4
- NC(=O)C1C[C]1C(=O)O: NC(=O)C1C[C-]1C(=O)O; 55.4
- NC(=O)[C]1CC1C(=O)O: NC(=O)[C-]1CC1C(=O)O; 56.8
- [NH]C(=O)C1CC1: [NH-]C(=O)C1CC1; 63.5
- NC1CC1C([O])=O: NC1CC1C(=O)[O-]; 80.5
- [NH]C(=O)C1CC1C(=O)O: [NH-]C(=O)C1CC1C(=O)O; 87.5
- NC(=O)C1CC1C([O])=O: NC(=O)C1CC1C(=O)[O-]; 90.9